Calculated enthalpies of homolysis (isolated molecules, 298.15 K, some bonds left out, ±2 kJ/mol)

C#CC(N)C(=O)OCN

bond	radicals formed	enthalpy of homolysis (kJ/mol)
C-N	C#C[CH]C(=O)OCN + amino radical ([NH2])	295
C-C	C#C[CH]N + NCO[C]=O	299
C-H	C#C[C](N)C(=O)OCN + hydrogen atom ([H])	300
C-N	C#CC(N)C(=O)O[CH2] + amino radical ([NH2])	382
C-H	C#CC(N)C(=O)O[CH]N + hydrogen atom ([H])	406
C-O	C#CC(N)[C]=O + NC[O]	416
C-C	[C]#C + N[CH]C(=O)OCN	420
N-H	C#CC([NH])C(=O)OCN + hydrogen atom ([H])	430
N-H	C#CC(N)C(=O)OC[NH] + hydrogen atom ([H])	434
C-H	[C]#CC(N)C(=O)OCN + hydrogen atom ([H])	554

C#CC(N)C(=O)OCN(C)C

bond	radicals formed	enthalpy of homolysis (kJ/mol)
C-N	C#C[CH]C(=O)OCN(C)C + amino radical ([NH2])	294
C-C	C#C[CH]N + CN(C)CO[C]=O	295
C-H	C#C[C](N)C(=O)OCN(C)C + hydrogen atom ([H])	298
C-N	C#CC(N)C(=O)OC[N]C + methyl radical ([CH3])	342
C-N	C#CC(N)C(=O)O[CH2] + C[N]C	352
C-H	C#CC(N)C(=O)OCN([CH2])C + hydrogen atom ([H])	393
C-H	C#CC(N)C(=O)O[CH]N(C)C + hydrogen atom ([H])	402
C-O	C#CC(N)[C]=O + CN(C)C[O]	417
N-H	C#CC([NH])C(=O)OCN(C)C + hydrogen atom ([H])	426
C-C	[C]#C + CN(C)COC(=O)[CH]N	428
C-H	[C]#CC(N)C(=O)OCN(C)C + hydrogen atom ([H])	559

C#CC(N)C(=O)OCS(C)(=O)=O

bond	radicals formed	enthalpy of homolysis (kJ/mol)
C-S	C#CC(N)C(=O)O[CH2] + C[S](=O)=O	282
C-N	C#C[CH]C(=O)OCS(C)(=O)=O + amino radical ([NH2])	295
C-H	C#C[C](N)C(=O)OCS(C)(=O)=O + hydrogen atom ([H])	297
C-S	C#CC(N)C(=O)OC[S](=O)=O + methyl radical ([CH3])	303
C-C	C#C[CH]N + CS(=O)(=O)CO[C]=O	310
C-O	C#CC(N)[C]=O + CS(=O)(=O)C[O]	417
C-C	[C]#C + CS(=O)(=O)COC(=O)[CH]N	420
C-H	C#CC(N)C(=O)O[CH]S(C)(=O)=O + hydrogen atom ([H])	422
N-H	C#CC([NH])C(=O)OCS(C)(=O)=O + hydrogen atom ([H])	437
C-H	C#CC(N)C(=O)OCS([CH2])(=O)=O + hydrogen atom ([H])	441
C-H	[C]#CC(N)C(=O)OCS(C)(=O)=O + hydrogen atom ([H])	558

C#CC(N)C(=O)OCSC

bond	radicals formed	enthalpy of homolysis (kJ/mol)
C-N	C#C[CH]C(=O)OCSC + amino radical ([NH2])	296
C-H	C#C[C](N)C(=O)OCSC + hydrogen atom ([H])	303
C-C	C#C[CH]N + CSCO[C]=O	304
C-S	C#CC(N)C(=O)O[CH2] + C[S]	305
C-S	C#CC(N)C(=O)OC[S] + methyl radical ([CH3])	310
C-H	C#CC(N)C(=O)O[CH]SC + hydrogen atom ([H])	398
C-H	C#CC(N)C(=O)OCS[CH2] + hydrogen atom ([H])	399
C-O	C#CC(N)[C]=O + CSC[O]	407
C-C	[C]#C + CSCOC(=O)[CH]N	429
N-H	C#CC([NH])C(=O)OCSC + hydrogen atom ([H])	431
C-H	[C]#CC(N)C(=O)OCSC + hydrogen atom ([H])	557

C#CC(N)C(=O)OC[N+](=O)[O-]

bond	radicals formed	enthalpy of homolysis (kJ/mol)
C-N	C#CC(N)C(=O)O[CH2] + O=[N+][O-]	245
C-N	C#C[CH]C(=O)OC[N+](=O)[O-] + amino radical ([NH2])	294
C-H	C#C[C](N)C(=O)OC[N+](=O)[O-] + hydrogen atom ([H])	303
C-C	C#C[CH]N + O=[C]OC[N+](=O)[O-]	316
C-O	C#CC(N)[C]=O + [O]C[N+](=O)[O-]	411
C-C	[C]#C + N[CH]C(=O)OC[N+](=O)[O-]	417
C-H	C#CC(N)C(=O)O[CH][N+](=O)[O-] + hydrogen atom ([H])	419
N-H	C#CC([NH])C(=O)OC[N+](=O)[O-] + hydrogen atom ([H])	432
C-H	[C]#CC(N)C(=O)OC[N+](=O)[O-] + hydrogen atom ([H])	560

C#CC(N)C(=O)OCc1ccccc1

bond	radicals formed	enthalpy of homolysis (kJ/mol)
C-N	C#C[CH]C(=O)OCc1ccccc1 + amino radical ([NH2])	295
C-H	C#C[C](N)C(=O)OCc1ccccc1 + hydrogen atom ([H])	299
C-C	C#C[CH]N + O=[C]OCc1ccccc1	302
C-H	C#CC(N)C(=O)O[CH]c1ccccc1 + hydrogen atom ([H])	363
C-O	C#CC(N)[C]=O + [O]Cc1ccccc1	418
C-C	[C]#C + N[CH]C(=O)OCc1ccccc1	426
C-C	C#CC(N)C(=O)O[CH2] + phenyl radical ([c]1ccccc1)	428
N-H	C#CC([NH])C(=O)OCc1ccccc1 + hydrogen atom ([H])	429
C-H	C#CC(N)C(=O)OCc1cc[c]cc1 + hydrogen atom ([H])	471
C-H	C#CC(N)C(=O)OCc1c[c]ccc1 + hydrogen atom ([H])	472
C-H	C#CC(N)C(=O)OCc1[c]cccc1 + hydrogen atom ([H])	473
C-H	[C]#CC(N)C(=O)OCc1ccccc1 + hydrogen atom ([H])	555

C#CCOC(=O)C(N)Br

bond	radicals formed	enthalpy of homolysis (kJ/mol)
C-Br	C#CCOC(=O)[CH]N + bromine atom ([Br])	223
C-O	C#C[CH2] + NC(Br)C([O])=O	325
C-N	C#CCOC(=O)[CH]Br + amino radical ([NH2])	357
C-H	C#CCOC(=O)[C](N)Br + hydrogen atom ([H])	361
C-H	C#C[CH]OC(=O)C(N)Br + hydrogen atom ([H])	368
C-C	C#CCO[C]=O + N[CH]Br	372
C-O	C#CC[O] + NC(Br)[C]=O	424
N-H	C#CCOC(=O)C([NH])Br + hydrogen atom ([H])	438
C-C	[C]#C + [CH2]OC(=O)C(N)Br	507
C-H	[C]#CCOC(=O)C(N)Br + hydrogen atom ([H])	561

C#CCOC(=O)C(N)C#N

bond	radicals formed	enthalpy of homolysis (kJ/mol)
C-C	C#CCO[C]=O + N#C[CH]N	305
C-H	C#CCOC(=O)[C](N)C#N + hydrogen atom ([H])	307
C-N	C#CCOC(=O)[CH]C#N + amino radical ([NH2])	315
C-H	C#C[CH]OC(=O)C(N)C#N + hydrogen atom ([H])	371
C-C	C#CCOC(=O)[CH]N + [C]#N	397
C-O	C#CC[O] + N#CC(N)[C]=O	421
N-H	C#CCOC(=O)C([NH])C#N + hydrogen atom ([H])	432
C-C	[C]#C + [CH2]OC(=O)C(N)C#N	508
C-H	[C]#CCOC(=O)C(N)C#N + hydrogen atom ([H])	560